Distorted molecules, calculated positions (Å) and forces (kJ/mol/Å, ±0.9). Atoms in the order of the SMILES, hydrogens last

**CC(=O)NCSCC(C)C**

Energy above the relaxed shape: 147.1 kJ/mol

C1: at (1.099, 3.344, 0.168); force (-292.8, 170.7, -131.3)
C2: at (0.360, 2.194, -0.453); force (-123.9, -113.2, -220.2)
O3: at (0.830, 1.391, -1.299); force (-56.0, 165.0, 212.9)
N4: at (-1.006, 2.177, -0.155); force (93.5, -232.2, -166.9)
C5: at (-1.844, 0.999, -0.520); force (218.0, 89.0, -100.2)
S6: at (-2.074, -0.196, 0.722); force (-85.1, -51.2, 105.1)
C7: at (-0.414, -0.760, 0.908); force (-105.6, -116.3, 88.5)
C8: at (0.095, -1.658, -0.114); force (259.2, -150.3, -200.9)
C9: at (-0.518, -3.061, -0.150); force (-408.2, 341.0, 322.5)
C10: at (1.662, -1.855, 0.099); force (-29.7, 253.1, -482.2)
H11: at (1.821, 3.695, -0.536); force (48.2, 26.8, -22.0)
H12: at (0.330, 4.199, 0.432); force (162.1, -158.7, -47.2)
H13: at (1.528, 2.987, 1.024); force (130.7, -57.6, 221.4)
H14: at (-1.368, 2.707, 0.571); force (-35.4, 116.8, 146.8)
H15: at (-2.811, 1.319, -0.772); force (-120.3, 58.6, -44.2)
H16: at (-1.364, 0.555, -1.407); force (-21.9, 26.5, 33.2)
H17: at (-0.362, -1.288, 1.837); force (-29.0, -35.6, 89.0)
H18: at (0.220, 0.035, 1.044); force (137.0, 211.4, 12.7)
H19: at (0.024, -1.187, -1.108); force (-21.5, -18.3, 25.5)
H20: at (-0.149, -3.562, -0.918); force (134.9, -230.6, -326.4)
H21: at (-0.336, -3.586, 0.791); force (-1.0, 0.3, -8.2)
H22: at (-1.693, -2.896, -0.251); force (224.6, -72.9, 8.6)
H23: at (2.094, -2.425, -0.823); force (-77.6, 29.8, 196.3)
H24: at (1.828, -2.246, 1.029); force (86.3, -119.7, 209.3)
H25: at (2.196, -0.841, -0.071); force (-86.6, -132.1, 77.8)

Bond to hydrogen, length, relaxed length, force on H away from its neighbour:
C1–H11 1.068 1.086 55.9
C1–H12 1.180 1.088 -231.2
C1–H13 1.022 1.089 260.5
N4–H14 0.969 1.005 187.1
C5–H15 1.049 1.087 139.4
C5–H16 1.102 1.086 -46.9
C7–H17 1.070 1.092 93.4
C7–H18 1.026 1.091 250.2
C8–H19 1.102 1.093 -29.4
C9–H20 0.988 1.090 420.9
C9–H21 1.093 1.092 -7.4
C9–H22 1.191 1.090 -232.4
C10–H23 1.167 1.090 -198.4
C10–H24 1.022 1.093 250.2
C10–H25 1.159 1.089 -166.9

**COc1cc([N+](=O)[O-])on1**

Energy above the relaxed shape: 192.8 kJ/mol

C1: at (-1.853, -0.171, 2.102); force (-2.1, -0.7, -0.9)
O2: at (-1.358, 0.694, 1.071); force (-1.7, -0.4, 2.6)
C3: at (-0.392, 0.175, 0.328); force (-16.3, 11.2, 10.4)
C4: at (0.238, 0.856, -0.752); force (-54.0, -18.1, 68.1)
C5: at (1.120, -0.074, -1.168); force (-220.2, 139.3, 157.5)
N6: at (1.939, 0.180, -2.208); force (562.4, -1414.9, 229.2)
O7: at (2.096, 1.029, -2.880); force (-19.5, 962.0, -549.2)
O8: at (2.784, -0.991, -2.427); force (-289.6, 319.7, 123.8)
O9: at (1.075, -1.198, -0.463); force (37.6, -23.3, -27.6)
N10: at (0.086, -1.035, 0.513); force (3.0, 19.9, -14.3)
H11: at (-2.622, 0.397, 2.610); force (0.0, -0.2, 0.1)
H12: at (-2.266, -1.076, 1.663); force (0.6, 1.4, 1.0)
H13: at (-1.050, -0.434, 2.787); force (0.4, 0.1, 0.6)
H14: at (0.062, 1.840, -1.139); force (-0.4, 4.2, -1.4)

Bond to hydrogen, length, relaxed length, force on H away from its neighbour:
C1–H11 1.083 1.083 -0.1
C1–H12 1.087 1.087 -1.8
C1–H13 1.088 1.088 0.6
C4–H14 1.072 1.072 4.4